Computed positions (pm), relaxed molecules. Atoms in no particular order

atom x y z
P1 -131.2 -26.3 240.1
C2 27.1 53.1 212.9
C3 114.1 65.5 -21.1
H4 -103.9 -22.9 -161.4
H5 57.1 121.8 -285.4
O6 -129.7 -171.7 253.3
H7 82.5 169.4 -25.4
O8 -224.6 24.7 121.4
H9 -244.5 -48.0 61.6
H10 86.3 35.3 302.8
H11 10.8 160.5 203.2
H12 134.0 -19.7 -354.0
C13 93.7 -3.5 91.1
H14 -255.2 7.8 411.1
O15 -185.0 54.9 365.3
H16 123.2 -107.7 96.3
C17 81.3 17.1 -265.8
H18 203.5 -95.1 -127.6
C19 175.5 9.0 -145.3
H20 267.2 63.5 -168.5
C21 -47.1 -62.3 -245.7
H22 -25.0 -167.1 -224.8
H23 -110.3 -58.1 -334.1

Bonds of each atom but hydrogen, with their lengths:
P1: C2 179.2, O6 146.0, O8 159.4, O15 158.6
C2: P1 179.2, H10 109.1, H11 109.1, C13 149.9
C3: H7 108.7, C13 133.3, C19 149.6
O6: P1 146.0
O8: P1 159.4, H9 96.2
C13: C2 149.9, C3 133.3, H16 108.4
O15: P1 158.6, H14 96.1
C17: H5 109.2, H12 109.1, C19 153.2, C21 152.3
C19: C3 149.6, C17 153.2, H18 109.2, H20 109.2
C21: H4 109.0, C17 152.3, H22 109.1, H23 108.7

Double bonds: P1=O6, C3=C13

C3=C13 E: C19 and C2 on opposite sides

SMILES: CCC/C=C/CP(=O)(O)O

Atoms in the order of the SMILES: C21, C17, C19, C3, C13, C2, P1, O6, O8, O15

---

atom x y z
N1 -264.7 200.8 30.7
C2 -141.6 43.6 200.2
H3 -151.3 -127.3 65.7
O4 67.0 -124.9 -51.4
H5 201.9 108.0 -175.2
C6 -78.4 -73.9 126.3
H7 -65.1 100.4 252.7
O8 238.4 -184.0 -179.7
H9 -213.9 7.4 273.1
C10 -210.3 133.4 107.2
O11 93.2 75.8 49.3
H12 -37.6 -145.4 197.8
C13 144.1 31.5 -226.3
H14 40.3 63.5 -227.9
C15 35.3 -28.7 38.5
H16 182.1 18.4 -327.2
C17 160.4 -98.3 -153.9

Bonds of each atom but hydrogen, with their lengths:
N1: C10 115.6
C2: C6 152.5, H7 108.8, H9 108.9, C10 146.4
O4: C15 135.4, C17 141.2
C6: C2 152.5, H3 108.8, H12 109.0, C15 150.6
O8: C17 118.7
C10: N1 115.6, C2 146.4
O11: C15 120.0
C13: H5 108.6, H14 108.6, H16 108.6, C17 149.5
C15: O4 135.4, C6 150.6, O11 120.0
C17: O4 141.2, O8 118.7, C13 149.5

Double bonds: O8=C17, O11=C15
Triple bond: N1#C10

SMILES: CC(=O)OC(=O)CCC#N

Atoms in the order of the SMILES: C13, C17, O8, O4, C15, O11, C6, C2, C10, N1

---

atom x y z
H1 -162.3 -90.4 -137.9
C2 -118.0 334.7 -286.5
H3 209.9 -261.4 277.8
H4 -250.4 349.1 24.8
C5 -119.7 115.2 -184.0
C6 159.5 -15.9 212.6
O7 35.5 -36.4 13.5
H8 121.4 -402.3 -82.6
C9 -205.4 307.3 -64.2
C10 153.1 -17.0 79.5
H11 108.2 -231.0 -254.3
H12 -95.0 397.8 -371.2
H13 -46.1 156.2 -381.2
H14 124.5 -364.0 406.0
C15 87.1 -206.7 -150.7
C16 -177.6 171.2 -70.0
H17 -83.6 -64.9 -293.2
C18 42.5 -39.7 302.6
H19 37.7 39.2 378.1
H20 -33.6 -186.8 447.5
H21 -50.0 -31.8 245.0
C22 -86.4 -31.2 -189.5
H23 -200.2 107.6 14.5
C24 130.9 -271.1 351.1
C25 94.4 -300.8 -56.9
C26 48.3 -63.9 -125.2
C27 44.2 -172.5 373.3
H28 73.8 -278.7 46.9
H29 256.5 2.4 256.8
H30 -197.5 495.2 -168.0
C31 -175.7 389.5 -172.5
H32 240.0 -0.4 17.0
C33 -90.3 198.5 -291.8
H34 124.4 2.8 -167.7

Bonds of each atom but hydrogen, with their lengths:
C2: H12 108.1, C31 139.0, C33 139.1
C5: C16 139.6, C22 150.2, C33 139.4
C6: C10 133.3, C18 149.5, H29 108.2
O7: C10 136.2, C26 142.0
C9: H4 108.1, C16 139.0, C31 139.2
C10: C6 133.3, O7 136.2, H32 108.3
C15: H11 108.5, C25 133.1, C26 150.2
C16: C5 139.6, C9 139.0, H23 108.1
C18: C6 149.5, H19 109.3, H21 109.3, C27 150.5
C22: H1 109.2, C5 150.2, H17 109.1, C26 152.8
C24: H3 108.2, H14 108.1, C27 133.2
C25: H8 108.1, C15 133.1, H28 108.1
C26: O7 142.0, C15 150.2, C22 152.8, H34 109.8
C27: C18 150.5, H20 108.5, C24 133.2
C31: C2 139.0, C9 139.2, H30 108.0
C33: C2 139.1, C5 139.4, H13 108.3

Double bonds: C6=C10, C15=C25, C24=C27
Aromatic bonds: C2:C31, C2:C33, C5:C16, C5:C33, C9:C16, C9:C31

C26 [C@@H]: H34, C15, C22 clockwise seen from O7
C6=C10 Z: C18 and O7 on the same side

SMILES: C=CC/C=C\O[C@@H](C=C)Cc1ccccc1

Atoms in the order of the SMILES: C24, C27, C18, C6, C10, O7, C26, C15, C25, C22, C5, C33, C2, C31, C9, C16

---

atom x y z
H1 0.5 38.9 255.1
H2 -55.5 -127.3 231.7
N3 -81.6 13.4 -167.0
C4 123.5 -166.1 43.9
H5 180.1 58.7 -73.8
H6 196.1 -174.9 -35.8
H7 -85.0 -79.7 -128.8
H8 -201.1 143.4 -220.0
O9 -61.5 229.6 -114.2
C10 64.4 -49.5 71.1
C11 -35.7 -33.0 181.5
C12 -23.3 114.4 -98.1
H13 112.8 159.5 54.5
H14 101.6 -254.7 101.7
C15 93.0 74.0 -10.1
O16 -198.4 47.0 -235.1
H17 -130.1 6.3 143.1

Bonds of each atom but hydrogen, with their lengths:
N3: H7 100.7, C12 135.5, O16 139.3
C4: H6 108.2, C10 133.5, H14 108.0
O9: C12 122.4
C10: C4 133.5, C11 149.9, C15 150.5
C11: H1 109.1, H2 108.6, C10 149.9, H17 109.2
C12: N3 135.5, O9 122.4, C15 151.3
C15: H5 109.0, C10 150.5, C12 151.3, H13 109.0
O16: N3 139.3, H8 97.6

Double bonds: C4=C10, O9=C12

SMILES: C=C(C)CC(=O)NO

Atoms in the order of the SMILES: C4, C10, C11, C15, C12, O9, N3, O16

---

atom x y z
C1 -346.0 -91.3 169.1
C2 100.6 -85.4 -83.4
H3 -130.2 127.4 -198.7
N4 429.7 24.2 44.4
H5 -430.5 -88.2 100.5
O6 -219.3 -224.8 -20.1
C7 -112.3 38.4 -138.1
H8 51.3 -177.3 -112.7
H9 45.0 246.6 -58.3
H10 -339.3 0.3 227.6
H11 -133.4 -48.4 -200.5
H12 -194.8 122.8 45.5
C13 231.3 -89.6 -36.6
S14 -195.1 -112.6 74.3
H15 276.5 240.1 23.9
H16 -314.9 42.5 -59.7
C17 296.1 27.2 3.3
H18 -354.6 -177.1 235.2
C19 227.0 148.3 -5.2
H20 283.7 -184.2 -31.5
C21 30.8 34.9 -91.9
H22 455.6 99.8 105.6
C23 96.5 151.3 -52.0
H24 459.0 -64.4 82.0
C25 -212.4 39.2 -22.6

Bonds of each atom but hydrogen, with their lengths:
C1: H5 108.9, H10 108.9, S14 179.5, H18 108.6
C2: H8 108.3, C13 138.9, C21 139.3
N4: C17 139.8, H22 100.7, H24 100.6
O6: S14 148.6
C7: H3 109.2, H11 109.0, C21 150.4, C25 152.8
C13: C2 138.9, C17 139.4, H20 108.3
S14: C1 179.5, O6 148.6, C25 180.9
C17: N4 139.8, C13 139.4, C19 139.7
C19: H15 108.3, C17 139.7, C23 138.7
C21: C2 139.3, C7 150.4, C23 139.5
C23: H9 108.5, C19 138.7, C21 139.5
C25: C7 152.8, H12 109.3, S14 180.9, H16 109.1

Double bond: O6=S14
Aromatic bonds: C2:C13, C2:C21, C13:C17, C17:C19, C19:C23, C21:C23

SMILES: C[S@@](=O)CCc1ccc(N)cc1

Atoms in the order of the SMILES: C1, S14, O6, C25, C7, C21, C23, C19, C17, N4, C13, C2

---

atom x y z
C1 -58.5 154.9 -428.5
H2 -77.7 -43.7 460.2
H3 259.2 -210.9 255.6
H4 -132.1 103.9 -592.2
C5 -30.1 -75.9 368.4
H6 -192.2 183.7 -265.8
H7 240.7 -206.3 495.6
C8 -37.6 -105.1 127.9
H9 -78.6 -164.9 -74.3
N10 169.0 -135.8 493.5
C11 10.7 59.1 -140.0
C12 -111.4 -91.0 -1.5
C13 -95.4 221.1 -298.5
H14 139.0 -188.7 40.8
O15 -95.1 40.7 -58.6
O16 -164.6 144.6 -510.9
H17 -218.5 -99.6 14.6
H18 110.2 -141.2 574.9
H19 109.4 223.4 -232.7
O20 51.5 117.0 -459.3
C21 99.0 -129.1 372.8
H22 -197.0 -23.5 245.8
C23 -96.9 -64.5 247.4
N24 92.0 -34.3 -167.7
C25 11.3 200.4 -191.7
H26 -8.3 267.3 -108.0
H27 -108.3 327.3 -320.0
C28 158.9 -170.0 253.6
H29 160.4 -0.6 -234.7
C30 91.4 -158.0 132.9

Bonds of each atom but hydrogen, with their lengths:
C1: C13 150.5, O16 134.7, O20 120.4
C5: H2 108.3, C21 139.7, C23 138.7
C8: C12 149.6, C23 139.4, C30 139.5
N10: H7 100.6, H18 100.6, C21 139.7
C11: O15 134.8, N24 126.9, C25 150.5
C12: C8 149.6, H9 108.8, O15 144.5, H17 108.6
C13: C1 150.5, H6 108.8, C25 152.4, H27 109.1
O15: C11 134.8, C12 144.5
O16: C1 134.7, H4 96.6
O20: C1 120.4
C21: C5 139.7, N10 139.7, C28 139.5
C23: C5 138.7, C8 139.4, H22 108.2
N24: C11 126.9, H29 101.5
C25: C11 150.5, C13 152.4, H19 108.8, H26 108.9
C28: H3 108.3, C21 139.5, C30 138.8
C30: C8 139.5, H14 108.1, C28 138.8

Double bonds: C1=O20, C11=N24
Aromatic bonds: C5:C21, C5:C23, C8:C23, C8:C30, C21:C28, C28:C30

SMILES: N=C(CCC(=O)O)OCc1ccc(N)cc1

Atoms in the order of the SMILES: N24, C11, C25, C13, C1, O20, O16, O15, C12, C8, C23, C5, C21, N10, C28, C30